Computed electron affinities of radicals (isolated molecules, 298.15 K, ±0.03 eV)

radical: anion; electron affinity (eV)
[NH]c1ncnc(O)c1C(=NO)S(N)(=O)=O: [NH-]c1ncnc(O)c1C(=NO)S(N)(=O)=O; 3.148
Nc1ncnc([O])c1C(=NO)S(N)(=O)=O: Nc1ncnc([O-])c1C(=NO)S(N)(=O)=O; 4.063
Nc1ncnc(O)c1C(=N[O])S(N)(=O)=O: Nc1ncnc(O)c1C(=N[O-])S(N)(=O)=O; 3.200
[NH]S(=O)(=O)C(=NO)c1c(N)ncnc1O: [NH-]S(=O)(=O)C(=NO)c1c(N)ncnc1O; 4.085
CC(C)(C)c1cc(C([NH])=O)ccn1: CC(C)(C)c1cc(C([NH-])=O)ccn1; 3.324